# Reaction enthalpies from bond strengths, calculated (gas phase, 298.15 K, bond dissociation enthalpies in kcal/mol, ±0.7 kcal/mol)

C=CC12CCCCCC1c1ncn(C=O)c1C2 + chlorine (ClCl) → hydrogen chloride (Cl) + C=CC12CCCCCC1c1nc(Cl)n(C=O)c1C2: ΔH -26.8 kcal/mol
  broken: H-C in C=CC12CCCCCC1c1ncn(C=O)c1C2 115.7, Cl-Cl in chlorine (ClCl) 57.8
  formed: H-Cl in hydrogen chloride (Cl) 103.0, C-Cl in C=CC12CCCCCC1c1nc(Cl)n(C=O)c1C2 97.3